Calculated geometry (isolated molecules, Å, at the energy minimum)

41
C15H22N2OS
C 0.656 1.212 2.328
H -2.643 -2.502 0.817
H -2.817 -4.067 -1.036
H -1.660 -4.068 -2.376
H 1.724 1.374 2.500
C -1.169 -2.724 -0.740
C -0.091 2.461 2.757
C -1.942 -1.871 0.270
C 0.795 2.100 -0.019
H -1.037 3.199 0.258
H 0.814 -0.962 -4.312
H 0.347 0.370 2.949
C 1.366 -0.517 -2.320
H 0.210 -4.400 -0.690
H -0.993 -4.405 0.606
H 4.205 1.747 -2.941
H 1.351 3.861 2.053
N -0.306 -1.902 -2.895
S 1.364 -0.596 0.467
C -0.245 -1.862 -1.566
H 0.379 -3.292 0.681
H -0.210 3.478 4.413
H 1.871 2.269 0.069
H 0.328 4.200 -0.197
H -1.169 2.278 2.649
C 3.383 1.098 -2.765
H 0.590 1.877 -1.066
C 0.034 3.350 0.419
H -0.643 0.676 0.698
H -2.510 -1.089 -0.235
O 0.224 2.672 4.127
C 0.798 -0.986 -1.141
C 0.291 3.650 1.892
C 2.455 0.356 -2.553
H -2.785 -2.728 -2.194
H -0.271 4.533 2.209
N 0.667 -1.085 -3.327
C -0.336 -3.768 0.011
H -1.269 -1.410 0.992
C 0.413 0.913 0.852
C -2.167 -3.440 -1.647
SMILES: C#Cc1[nH]nc(C(C)(C)C)c1S[C@@H]1CCC[C@H](O)C1